Reaction energies, computed (isolated molecules, 298.15 K, ±0.6 kcal/mol):

reaction	ΔH (kcal/mol)
CS(=O)CCCC1CC1 + ClCl = O=S(CCl)CCCC1CC1 + Cl	-25.1
CS(=O)CCCC1CC1 + C = CCCC1CC1 + CS(C)=O	3.7
CS(=O)CCCC1CC1 + [H][H] = CC(C)CCCS(C)=O	-37.3
CS(=O)CCCC1CC1 + ClCl = CS(=O)CCCC1CC1Cl + Cl	-29.5
CS(=O)CCCC=O + O = CS(=O)CCCC(O)O	-7.9
CS(=O)CCCC=O + CN = CN=CCCCS(C)=O + O	-3.8
CS(=O)CCCC=O + ClCl = CS(=O)CCC(Cl)C=O + Cl	-28.0
CS(=O)CCCC=O + C = CCCC=O + CS(C)=O	4.2
CSCCCC(=O)OO + OO = CS(=O)CCCC(=O)OO + O	-51.4
CSCCCC(=O)OO + CSC = CSCCCC(=O)O + CS(C)=O	-47.4
CSCCCC(=O)OO + C = CCC(=O)OO + CCSC	3.9
CSCCCC(=O)OO + [H][H] = CSCCCC(=O)O + O	-77.9